**Calculated reaction enthalpies from bond strengths (isolated molecules, 298.15 K, bond dissociation enthalpies in kJ/mol, from a machine-learned potential, ±2 kJ/mol)**

CCC(=O)CCC(=O)SC + CCl → CCCC(=O)CC + CSC(=O)Cl; broken C-C in CCC(=O)CCC(=O)SC 353.0, C-Cl in CCl 349.7; formed C-C in CCCC(=O)CC 374.5, C-Cl in CSC(=O)Cl 330.6; ΔH 702.7 - 705.1 = -2.4 kJ/mol

CC(C)(C)[N+](=O)[O-] + C → CC + CC(C)[N+](=O)[O-]; broken C-C in CC(C)(C)[N+](=O)[O-] 352.5, C-H in C 438.0; formed C-C in CC 376.5, C-H in CC(C)[N+](=O)[O-] 389.6; ΔH 790.5 - 766.1 = 24.4 kJ/mol